**Computed geometry (gas phase, Å, at the energy minimum)**

32
C11H18O3
C -2.3550 -1.2220 -1.8066
C -0.3612 -0.3136 0.0283
H 3.3968 -1.4036 -0.3386
H 1.2190 -2.5769 -0.1937
O 0.2644 0.9008 2.7955
H -2.0656 0.8726 0.6649
H -1.3460 2.8964 3.0430
O -0.0292 2.6743 1.4526
C -0.4865 3.3954 2.6026
H 1.6691 -2.3659 -1.8797
C -1.0681 -2.0112 -1.6482
C -1.6940 0.3761 -0.2306
C 1.3751 -1.8272 -0.9762
H -1.5665 1.1361 -1.0153
C 2.4733 -0.8620 -0.5465
H 0.2300 -0.3567 -2.0200
H -0.5045 -1.0243 0.8500
C 0.0658 -1.0900 -1.2175
H 2.8338 0.6484 0.9580
C 2.0549 -0.0652 0.6835
H -3.1974 -1.8700 -2.0382
H 0.3039 3.4617 3.3453
C 0.3160 1.3981 1.6987
H 0.8642 1.4145 -0.3489
H 1.9198 -0.7344 1.5355
H -0.7573 4.3798 2.2394
O -2.6971 -0.5449 -0.6106
C 0.7370 0.6741 0.4447
H 2.6882 -0.1739 -1.3694
H -1.2163 -2.7862 -0.8918
H -2.2464 -0.4922 -2.6206
H -0.8204 -2.5083 -2.5892
SMILES: COC(=O)[C@H]1CCC[C@H]2CCOC[C@@H]21